## Electron affinities of radicals (calculated, gas phase, 298.15 K, machine-learned potential, ±0.5 kcal/mol)

| radical | anion | electron affinity (kcal/mol) |
| --- | --- | --- |
| [C]#CCSC[N+](=O)[O-] | [C-]#CCSC[N+](=O)[O-] | 85.4 |
| [CH2]C(=O)CNS(=O)(=O)CS | [CH2-]C(=O)CNS(=O)(=O)CS | 64.2 |
| CC(=O)[CH]NS(=O)(=O)CS | CC(=O)[CH-]NS(=O)(=O)CS | 54.7 |
| CC(=O)C[N]S(=O)(=O)CS | CC(=O)C[N-]S(=O)(=O)CS | 79.8 |
| CC(=O)CNS(=O)(=O)[CH]S | CC(=O)CNS(=O)(=O)[CH-]S | 53.5 |
| CC(=O)CNS(=O)(=O)C[S] | CC(=O)CNS(=O)(=O)C[S-] | 70.5 |
| C=CCC1[N]C1CC#N | C=CCC1[N-]C1CC#N | 39.9 |
| C=CCC1NC1[CH]C#N | C=CCC1NC1[CH-]C#N | 41.9 |
| COc1ccc(C(C[CH]C(C)=O)OC(C)=O)cc1 | COc1ccc(C(C[CH-]C(C)=O)OC(C)=O)cc1 | 46.5 |
| [CH2]C(=O)CCC(OC(C)=O)c1ccc(OC)cc1 | [CH2-]C(=O)CCC(OC(C)=O)c1ccc(OC)cc1 | 51.1 |
| [CH2]C(=O)OC(CCC(C)=O)c1ccc(OC)cc1 | [CH2-]C(=O)OC(CCC(C)=O)c1ccc(OC)cc1 | 50.3 |
| CP(C)(=O)[CH]C#N | CP(C)(=O)[CH-]C#N | 61.8 |